Calculated deprotonation enthalpies of O=C1CCC(C(F)(F)F)CC1S (gas phase, 298.15 K, from a machine-learned potential, ±0.5 kcal/mol)

ion formed: atom | deprotonation enthalpy (kcal/mol)
O=C1CCC(C(F)(F)F)CC1[S-]: S | 334.3
O=C1CCC(C(F)(F)F)C[C-]1S: C | 347.9
O=C1[CH-]CC(C(F)(F)F)CC1S: C | 349.9